Distorted molecules: calculated positions (Å) and forces (eV/Å, ±0.009); atoms in the order of the SMILES, hydrogens last

C#CCCOC(=O)/C=C/SC

Energy above the relaxed shape: 7.67 eV

Positions:
C1 -2.47 -3.16 -3.63
C2 -2.11 -2.32 -2.37
C3 -1.86 -1.67 -1.51
C4 -1.40 -0.30 -1.96
O5 -1.19 0.56 -0.84
C6 -0.01 0.40 -0.20
O7 0.83 -0.40 -0.53
C8 0.10 1.34 0.93
C9 1.20 1.33 1.69
S10 1.47 2.37 3.04
C11 3.11 1.83 3.54
H12 -2.71 -3.76 -4.48
H13 -2.74 -1.56 -0.87
H14 -1.08 -2.15 -0.93
H15 -0.48 -0.38 -2.54
H16 -2.16 0.19 -2.56
H17 -0.73 2.01 1.11
H18 1.99 0.62 1.44
H19 3.10 0.78 3.82
H20 3.83 2.00 2.74
H21 3.39 2.43 4.40

Forces:
C1 3.01 7.29 10.58
C2 -10.41 -26.47 -35.95
C3 6.65 17.41 23.26
C4 0.50 1.29 0.52
O5 0.01 0.15 -0.08
C6 0.07 0.03 0.07
O7 -0.05 -0.01 -0.02
C8 -0.01 -0.01 -0.01
C9 0.00 -0.01 -0.01
S10 0.00 -0.01 0.00
C11 0.00 0.00 0.03
H12 -0.02 -0.19 -0.14
H13 -0.13 0.49 0.87
H14 0.51 0.31 0.90
H15 -0.03 -0.16 0.02
H16 -0.09 -0.14 0.01
H17 0.00 0.00 0.00
H18 0.00 0.01 0.00
H19 0.00 0.00 0.00
H20 0.01 0.00 -0.01
H21 -0.01 -0.01 -0.01

COc1ccc(/N=C/C=C/OC(C)=O)cc1

Energy above the relaxed shape: 0.52 eV

Positions:
C1 -0.30 -5.34 -2.70
O2 -0.30 -5.24 -1.33
C3 -0.40 -3.95 -0.79
C4 -0.49 -2.82 -1.59
C5 -0.61 -1.56 -0.89
C6 -0.60 -1.49 0.46
N7 -0.68 -0.25 1.18
C8 -0.08 0.75 0.63
C9 -0.15 2.06 1.31
C10 0.47 3.08 0.83
O11 0.40 4.31 1.38
C12 1.03 5.37 0.79
C13 0.83 6.63 1.62
O14 1.68 5.25 -0.18
C15 -0.52 -2.66 1.21
C16 -0.40 -3.88 0.58
H17 -1.24 -4.95 -3.16
H18 0.54 -4.81 -3.15
H19 -0.19 -6.38 -2.94
H20 -0.54 -2.90 -2.65
H21 -0.74 -0.71 -1.52
H22 0.55 0.68 -0.18
H23 -0.75 2.16 2.19
H24 1.07 3.07 -0.06
H25 -0.24 6.87 1.65
H26 1.37 7.47 1.11
H27 1.21 6.47 2.62
H28 -0.53 -2.56 2.26
H29 -0.30 -4.81 1.16

Forces:
C1 -0.54 0.15 -1.30
O2 -0.10 1.21 1.65
C3 0.30 -1.67 -1.84
C4 -0.40 1.29 1.80
C5 0.21 -1.93 -2.43
C6 0.00 0.92 1.03
N7 0.25 0.05 -0.95
C8 -1.60 0.50 3.39
C9 -1.13 -2.76 0.33
C10 1.83 2.18 -2.22
O11 -0.72 0.74 1.33
C12 -0.66 0.35 1.83
C13 0.24 0.24 -1.00
O14 1.13 0.01 -1.89
C15 0.14 -0.41 -0.44
C16 -0.01 -0.37 1.23
H17 0.53 -0.28 0.29
H18 0.15 0.20 -0.03
H19 -0.12 -0.21 -0.01
H20 0.04 0.20 -0.28
H21 -0.06 0.78 -0.18
H22 1.25 -0.28 -2.05
H23 -0.39 -0.15 0.48
H24 0.08 -0.28 -0.10
H25 0.23 -0.08 0.17
H26 -0.44 -0.85 0.54
H27 -0.11 0.08 -0.07
H28 0.00 -0.08 1.00
H29 -0.10 0.46 -0.28

O=C(O)Cc1cccc(CCCO)c1

Energy above the relaxed shape: 3.86 eV

Positions:
O1 0.32 -2.25 1.36
C2 -0.83 -2.32 1.73
O3 -1.31 -3.41 2.36
C4 -1.89 -1.25 1.60
C5 -1.35 -0.28 0.87
C6 -2.41 -0.13 -0.58
C7 -2.09 0.78 -1.59
C8 -0.93 1.53 -1.51
C9 -0.09 1.42 -0.40
C10 1.25 2.10 -0.34
C11 2.30 1.33 -1.15
C12 2.35 -0.16 -0.83
O13 2.58 -0.35 0.55
C14 -0.46 0.55 0.63
H15 -0.57 -4.03 2.45
H16 -2.85 -1.75 1.44
H17 -1.95 -0.78 2.59
H18 -3.30 -0.74 -0.67
H19 -2.73 0.88 -2.45
H20 -0.66 2.21 -2.31
H21 1.58 2.16 0.69
H22 1.18 3.12 -0.73
H23 3.29 1.76 -0.96
H24 2.10 1.43 -2.22
H25 3.14 -0.63 -1.41
H26 1.40 -0.62 -1.12
H27 1.99 -1.05 0.86
H28 0.20 0.46 1.49

Forces:
O1 -0.19 0.02 0.02
C2 0.08 -0.89 0.75
O3 0.04 -0.11 -0.03
C4 0.28 -3.67 5.21
C5 -9.24 1.24 -11.35
C6 2.13 0.51 1.50
C7 -1.07 -1.64 1.38
C8 1.64 0.57 0.96
C9 -0.83 0.83 -2.12
C10 0.00 -0.06 0.07
C11 0.04 0.00 0.03
C12 -0.02 -0.01 0.00
O13 0.03 -0.02 0.00
C14 6.13 2.65 3.07
H15 -0.04 -0.02 -0.02
H16 0.04 0.55 -0.63
H17 -0.29 -0.74 0.83
H18 -0.04 -0.11 0.21
H19 -0.09 -0.02 -0.05
H20 0.04 -0.01 0.03
H21 0.00 0.00 0.00
H22 -0.03 -0.06 0.00
H23 0.02 0.00 0.00
H24 -0.02 0.00 0.00
H25 -0.01 0.01 0.00
H26 0.00 0.00 -0.01
H27 0.01 0.02 0.00
H28 1.39 0.95 0.13

C=CO[C@H](/C=C\COC)NC(C)=O

Energy above the relaxed shape: 1.25 eV

Positions:
C1 -1.17 2.20 -1.83
C2 -1.60 1.77 -0.65
O3 -1.50 0.53 -0.10
C4 -0.83 -0.46 -0.87
C5 -1.13 -1.65 -0.13
C6 -1.20 -2.12 1.02
C7 -0.91 -1.19 2.15
O8 0.39 -0.62 1.98
C9 0.60 0.44 2.89
N10 0.59 -0.25 -0.86
C11 1.33 -0.06 -1.99
C12 2.80 0.16 -1.74
O13 0.85 -0.04 -3.11
H14 -1.37 3.22 -2.10
H15 -0.65 1.58 -2.55
H16 -2.12 2.43 0.04
H17 -1.15 -0.41 -1.91
H18 -1.36 -2.59 -1.00
H19 -1.44 -3.15 1.28
H20 -0.94 -1.72 3.11
H21 -1.65 -0.38 2.18
H22 0.51 0.09 3.93
H23 -0.13 1.24 2.72
H24 1.60 0.82 2.72
H25 1.03 -0.35 0.04
H26 3.36 -0.20 -2.60
H27 2.98 1.23 -1.64
H28 3.15 -0.34 -0.84

Forces:
C1 0.00 0.00 -0.01
C2 -0.06 0.06 0.09
O3 -0.10 1.02 -0.19
C4 0.77 2.34 0.54
C5 -1.40 -5.46 -9.10
C6 0.14 -0.24 5.97
C7 -0.02 -0.22 0.86
O8 0.00 -0.01 -0.03
C9 -0.01 -0.01 -0.02
N10 0.12 0.10 -0.20
C11 0.03 -0.01 -0.06
C12 0.03 -0.02 -0.01
O13 -0.02 0.02 0.05
H14 0.00 0.00 -0.01
H15 0.01 0.00 -0.01
H16 -0.01 0.03 -0.01
H17 -0.13 -0.39 0.11
H18 0.63 2.58 2.26
H19 0.02 0.08 -0.38
H20 0.01 0.08 0.10
H21 0.00 0.01 0.01
H22 0.00 -0.01 0.02
H23 0.00 0.00 0.00
H24 0.02 0.01 0.00
H25 -0.01 0.01 0.01
H26 -0.01 0.00 0.01
H27 -0.01 0.00 0.00
H28 -0.01 0.01 -0.01

NC1=CCCC1

Energy above the relaxed shape: 0.75 eV

Positions:
N1 1.42 1.55 -1.00
C2 0.50 0.67 -0.37
C3 -0.53 1.02 0.36
C4 -1.32 -0.17 0.96
C5 -0.68 -1.41 0.15
C6 0.67 -0.83 -0.40
H7 1.42 2.46 -0.72
H8 2.34 1.12 -1.10
H9 -0.81 2.16 0.56
H10 -1.10 -0.27 1.97
H11 -2.43 -0.19 0.86
H12 -1.37 -1.60 -0.64
H13 -0.59 -2.26 0.72
H14 1.52 -1.13 0.21
H15 0.87 -1.15 -1.52

Forces:
N1 -0.19 -4.10 -0.76
C2 1.22 0.52 -0.26
C3 -2.77 2.22 1.53
C4 0.50 -0.28 -2.98
C5 0.08 4.10 -0.79
C6 -0.41 -0.85 -2.53
H7 0.04 2.27 0.92
H8 -0.40 0.56 0.05
H9 0.55 -2.59 -0.41
H10 0.40 -0.12 2.23
H11 0.68 0.39 -0.10
H12 -0.15 -0.24 -0.65
H13 0.42 -2.07 1.47
H14 0.26 -0.12 0.02
H15 -0.24 0.33 2.25

CC(=O)[C@H]1C=CCC[C@H]1CCO

Energy above the relaxed shape: 0.37 eV

Positions:
C1 -2.43 -1.54 -1.19
C2 -1.78 -1.47 0.17
O3 -1.68 -2.45 0.87
C4 -1.27 -0.10 0.60
C5 -0.83 -0.10 2.04
C6 0.20 0.63 2.49
C7 1.03 1.52 1.61
C8 0.38 1.72 0.24
C9 -0.15 0.40 -0.34
C10 0.94 -0.65 -0.52
C11 2.08 -0.20 -1.40
O12 1.54 0.17 -2.66
H13 -3.24 -0.81 -1.26
H14 -2.76 -2.42 -1.35
H15 -1.70 -1.28 -1.97
H16 -2.12 0.58 0.49
H17 -1.37 -0.74 2.72
H18 0.46 0.57 3.53
H19 1.17 2.48 2.09
H20 2.03 1.08 1.50
H21 -0.46 2.41 0.34
H22 1.08 2.18 -0.46
H23 -0.59 0.61 -1.32
H24 1.33 -0.95 0.45
H25 0.51 -1.55 -0.97
H26 2.80 -1.02 -1.51
H27 2.61 0.65 -0.94
H28 2.27 0.40 -3.24

Forces:
C1 2.17 5.75 0.97
C2 0.02 0.18 -0.02
O3 -0.02 -0.06 -0.01
C4 0.02 0.00 0.03
C5 0.03 0.03 0.01
C6 -0.02 -0.02 -0.03
C7 -0.03 0.00 -0.01
C8 0.02 0.02 0.02
C9 -0.03 -0.02 0.00
C10 0.03 0.01 0.00
C11 0.01 0.02 0.00
O12 0.01 0.00 -0.01
H13 0.06 0.07 0.02
H14 -2.29 -6.03 -1.02
H15 0.03 0.09 0.03
H16 0.00 -0.01 0.00
H17 -0.01 -0.01 0.01
H18 0.01 0.00 0.02
H19 0.00 0.01 0.01
H20 0.01 -0.01 0.00
H21 -0.01 0.00 0.00
H22 0.00 0.00 0.00
H23 0.00 0.00 0.00
H24 0.00 0.00 0.00
H25 -0.01 -0.01 0.00
H26 0.00 -0.01 0.00
H27 -0.01 -0.01 0.00
H28 -0.02 0.00 0.01

C=CO[C@H](/C=C\C(C)(C)C)C(=O)OC

Energy above the relaxed shape: 3.11 eV

Positions:
C1 -0.86 -1.73 3.28
C2 -0.35 -2.56 2.40
O3 0.20 -2.42 1.19
C4 0.08 -1.07 0.65
C5 0.51 -1.04 -0.73
C6 0.08 -0.28 -1.93
C7 -0.89 0.83 -2.01
C8 -1.81 0.94 -0.89
C9 -1.60 0.58 -3.25
C10 0.12 2.12 -2.12
C11 0.98 -0.02 1.42
O12 0.69 1.10 1.63
O13 2.21 -0.66 1.79
C14 3.11 0.14 2.43
H15 -1.16 -1.97 4.29
H16 -1.02 -0.59 3.04
H17 -0.19 -3.72 2.68
H18 -0.97 -0.74 0.76
H19 1.21 -1.89 -0.91
H20 0.69 -0.62 -2.76
H21 -1.24 1.26 0.13
H22 -2.45 1.88 -1.08
H23 -2.43 0.10 -0.66
H24 -0.95 0.53 -4.10
H25 -2.22 -0.24 -3.18
H26 -2.26 1.46 -3.45
H27 0.63 2.21 -1.06
H28 0.74 1.96 -2.96
H29 -0.55 2.98 -2.28
H30 2.60 0.66 3.28
H31 3.90 -0.40 2.58
H32 3.37 1.04 1.67

Forces:
C1 -1.07 4.22 0.26
C2 1.26 -5.02 1.05
O3 -0.13 2.02 -1.38
C4 -0.44 0.94 1.81
C5 -0.33 0.21 -5.49
C6 2.41 -3.84 5.85
C7 3.90 0.61 -0.15
C8 -0.18 3.75 3.69
C9 -1.37 3.62 -2.06
C10 -2.53 -0.59 3.23
C11 1.51 -3.79 0.33
O12 0.09 1.30 0.23
O13 -4.09 -0.55 -1.93
C14 -3.40 7.14 -1.93
H15 0.05 -0.56 -0.36
H16 0.46 -2.29 0.32
H17 -0.54 2.75 -0.41
H18 0.49 -0.12 0.23
H19 -0.40 1.12 -0.11
H20 -0.38 0.45 -0.34
H21 -1.18 -0.89 -2.27
H22 0.56 -1.58 0.26
H23 -0.28 -0.42 -0.24
H24 0.50 -0.36 -0.55
H25 -1.29 -2.10 0.02
H26 0.33 -0.69 0.04
H27 -0.72 -0.10 -2.49
H28 1.10 0.01 -0.72
H29 0.55 -0.12 0.03
H30 0.91 -0.59 -0.17
H31 4.42 -2.73 1.45
H32 -0.18 -1.78 1.80